Proton affinities (calculated, isolated molecules, 298.15 K, ±0.02 eV)

C=CC(N)OCC=CC:

| ion formed | atom | proton affinity (eV) |
| --- | --- | --- |
| C=CC([NH3+])OCC=CC | N | 9.596 |

C=CC(N)OCC=C[Si](C)(C)C:

| ion formed | atom | proton affinity (eV) |
| --- | --- | --- |
| C=CC([NH3+])OCC=C[Si](C)(C)C | N | 9.575 |

C=CC(O)OCC=CC=O:

| ion formed | atom | proton affinity (eV) |
| --- | --- | --- |
| C=CC([OH2+])OCC=CC=O | O | 8.844 |
| C=CC(O)OCC=CC=[OH+] | O | 8.732 |

C=CC(O)OCC=CN(C)C:

| ion formed | atom | proton affinity (eV) |
| --- | --- | --- |
| C=CC(O)OCC=C[NH+](C)C | N | 10.058 |

C=CC(O)OCC=COC(F)(F)F:

| ion formed | atom | proton affinity (eV) |
| --- | --- | --- |
| C=CC(O)[OH+]CC=COC(F)(F)F | O | 8.628 |

C=CC(OC)OCC=COc1ccccc1:

| ion formed | atom | proton affinity (eV) |
| --- | --- | --- |
| C=CC(OC)[OH+]CC=COc1ccccc1 | O | 9.173 |
| C=CC(OCC=COc1ccccc1)[OH+]C | O | 9.120 |

C=CC(OC)OCC=Cc1ccc(Cl)cc1:

| ion formed | atom | proton affinity (eV) |
| --- | --- | --- |
| C=CC(OC)[OH+]CC=Cc1ccc(Cl)cc1 | O | 8.854 |
| C=CC(OCC=Cc1ccc(Cl)cc1)[OH+]C | O | 8.822 |

C=CC(OC)OCC=Cc1ccc(F)cc1:

| ion formed | atom | proton affinity (eV) |
| --- | --- | --- |
| C=CC(OC)[OH+]CC=Cc1ccc(F)cc1 | O | 8.753 |

C=CC(OCC=CB(O)O)C1CO1:

| ion formed | atom | proton affinity (eV) |
| --- | --- | --- |
| C=CC([OH+]CC=CB(O)O)C1CO1 | O | 9.272 |
| C=CC(OCC=CB(O)O)C1C[OH+]1 | O | 9.173 |
| C=CC(OCC=CB(O)[OH2+])C1CO1 | O | 7.945 |

C=CC(OCC=CB(O)O)[N+](=O)[O-]:

| ion formed | atom | proton affinity (eV) |
| --- | --- | --- |
| C=CC(OCC=CB(O)[OH2+])[N+](=O)[O-] | O | 8.574 |
| C=CC([OH+]CC=CB(O)O)[N+](=O)[O-] | O | 8.325 |

C=CC(OCC=CBr)c1ccc(C(F)(F)F)cc1:

| ion formed | atom | proton affinity (eV) |
| --- | --- | --- |
| C=CC([OH+]CC=CBr)c1ccc(C(F)(F)F)cc1 | O | 8.700 |

C=CC(OCC=CC#CC)c1ccc(Cl)cc1:

| ion formed | atom | proton affinity (eV) |
| --- | --- | --- |
| C=CC([OH+]CC=CC#CC)c1ccc(Cl)cc1 | O | 8.997 |